Isomers of C5H13NO2S, computed (gas phase, 298.15 K, machine-learned potential, ±1.7 kJ/mol):

isomer: enthalpy above the lowest of these (kJ/mol)
CC(C)(N)CS(C)(=O)=O: 0.0
C[C@@H](CN)CS(C)(=O)=O: 15.4
COC(CN)(OC)SC: 87.8
CN(C)[C@@H](O)C[S@](C)=O: 103.8
CO[C@@H](CN)C[S@@](C)=O: 124.0
C[S@@](=O)CC[N+](C)(C)[O-]: 303.0